# Calculated isomers of C7H7F3O2 (isolated molecules, 298.15 K, machine-learned potential, ±0.9 kJ/mol)

isomer,enthalpy above the lowest of these (kJ/mol)
C=C[C@@H]1C[C@H](C(F)(F)F)OC1=O,2.1
C=C[C@@H]1C[C@@H](C(F)(F)F)OC1=O,0.0